**Heats of reaction, calculated (gas phase, 298.15 K, ±1 kcal/mol)**

reaction: type, ΔH (kcal/mol)
- CCc1cccc(NC(=O)CC(C)=O)c1 + O[N+](=O)[O-] ⇌ CCc1ccc([N+](=O)[O-])c(NC(=O)CC(C)=O)c1 + O: nitration of the aromatic ring with nitric acid, -28.6
- CCc1cccc(NC(=O)CC(C)=O)c1 + O[N+](=O)[O-] ⇌ CCc1cccc(NC(=O)CC(C)=O)c1[N+](=O)[O-] + O: nitration of the aromatic ring with nitric acid, -25.5